Tautomers, calculated (isolated molecules, 298.15 K, ±0.3 kcal/mol):

| tautomer A | tautomer B | ΔH (A to B) (kcal/mol) | ΔG (A to B) (kcal/mol) | B at equilibrium (%) |
| --- | --- | --- | --- | --- |
| OOCCC=S | OOCC=CS | -0.4 | -0.3 | 63 |